Tautomeric equilibria, computed (isolated molecules, 298.15 K, machine-learned potential, ±2 kJ/mol)

tautomer A: tautomer B; ΔH (A to B) (kJ/mol); ΔG (A to B) (kJ/mol)
CN(C)C(N)C(=O)OCCO: CN(C)C(N)=C(O)OCCO; 97.2; 92.9
CN(C)C(N)C(=O)OCCO: CN(C)C(=N)C(O)OCCO; 46.1; 42.4
CN(C)C(N)C(=O)OCCc1ccccc1: CN(C)C(N)=C(O)OCCc1ccccc1; 98.0; 96.8
CN(C)C(N)C(=O)OCCc1ccccc1: CN(C)C(=N)C(O)OCCc1ccccc1; 51.7; 50.2